## Bond strengths, computed (isolated molecules, 298.15 K, from a machine-learned potential, ±2 kJ/mol)

### CON1CCC(C)C1

bond: radicals formed | bond dissociation enthalpy (kJ/mol)
- C-O: [CH3] + CC1CCN([O])C1 | 215.0
- N-O: C[O] + CC1CC[N]C1 | 215.1
- C-C: CON1C[CH]CC1 + [CH3] | 365.3
- C-H: [CH2]ON1CCC(C)C1 + [H] | 402.2
- C-H: CON1[CH]CC(C)C1 + [H] | 388.4
- C-H: CON1C[CH]C(C)C1 + [H] | 409.7
- C-H: CON1CC[C](C)C1 + [H] | 400.9
- C-H: [CH2]C1CCN(OC)C1 + [H] | 425.9
- C-H: CON1[CH]C(C)CC1 + [H] | 387.9

### O=CCOC(F)(F)F

- C-C: [CH]=O + [CH2]OC(F)(F)F | 337.5
- C-O: [CH2]C=O + [O]C(F)(F)F | 368.3
- C-O: [O]CC=O + F[C](F)F | 432.5
- C-F: O=CCO[C](F)F + [F] | 536.1
- C-H: O=[C]COC(F)(F)F + [H] | 378.8
- C-H: O=C[CH]OC(F)(F)F + [H] | 371.9

### O=[N+]([O-])c1nnc(F)o1

- C-F: O=[N+]([O-])c1nn[c]o1 + [F] | 548.7
- C-N: O=[N+][O-] + Fc1nn[c]o1 | 277.0

### CC(=O)CSCC1CC1

- C-C: [CH3] + O=[C]CSCC1CC1 | 359.4
- C-C: C[C]=O + [CH2]SCC1CC1 | 324.4
- C-S: [CH2]C(C)=O + [S]CC1CC1 | 290.7
- C-S: CC(=O)C[S] + [CH2]C1CC1 | 308.7
- C-C: [CH2]SCC(C)=O + [CH]1CC1 | 389.4
- C-H: [CH2]C(=O)CSCC1CC1 + [H] | 401.7
- C-H: CC(=O)[CH]SCC1CC1 + [H] | 358.9
- C-H: CC(=O)CS[CH]C1CC1 + [H] | 391.3
- C-H: CC(=O)CSC[C]1CC1 + [H] | 449.0
- C-H: CC(=O)CSCC1[CH]C1 + [H] | 454.8